## Calculated reaction energies (isolated molecules, 298.15 K, ±3 kJ/mol)

| reaction | ΔH (kJ/mol) |
| --- | --- |
| COCCSC(=O)CS + C (methane) = CCS + COCCSC=O | 34.6 |
| COCCSC(=O)CS + ClCl (chlorine) = O=C(CS)SCCOCCl + Cl (hydrogen chloride) | -134.3 |
| COCCSC(=O)CS + ClCl (chlorine) = COCCSC(=O)C(S)Cl + Cl (hydrogen chloride) | -106.7 |
| COCCSC(=O)CS + C (methane) = CCOC + CSC(=O)CS | 13.1 |
| COCCSC(=O)CS + OO (hydrogen peroxide) = COCCS(=O)C(=O)CS + O (water) | -186.5 |
| COCSC(C)=O + ClCl (chlorine) = COCSC(=O)CCl + Cl (hydrogen chloride) | -96.5 |
| COCSC(C)=O + C (methane) = CC (ethane) + COCSC=O | 42.6 |
| COCSC(C)=O + OO (hydrogen peroxide) = COCS(=O)C(C)=O + O (water) | -162.0 |
| COCSC(C)=O + ClCl (chlorine) = CC(=O)SCOCCl + Cl (hydrogen chloride) | -126.9 |
| CS(=O)CSC(=O)CN + ClCl (chlorine) = CS(=O)C(Cl)SC(=O)CN + Cl (hydrogen chloride) | -104.7 |
| CS(=O)CSC(=O)CN + OO (hydrogen peroxide) = CS(=O)CS(=O)C(=O)CN + O (water) | -176.6 |
| CS(=O)CSC(=O)CN + ClCl (chlorine) = NCC(=O)SCS(=O)CCl + Cl (hydrogen chloride) | -100.3 |
| CS(=O)CSC(=O)CN + C (methane) = CC(=O)SCS(C)=O + CN (methylamine) | 15.3 |
| CS(=O)CSC(=O)CN + C (methane) = CCN (ethylamine) + CS(=O)CSC=O | 40.3 |
| CSC(=O)CC#N + C (methane) = CCC#N + CSC=O | 18.0 |
| CSC(=O)CC#N + C (methane) = C#N (hydrogen cyanide) + CCC(=O)SC | 18.6 |
| CSC(=O)CC#N + ClCl (chlorine) = CSC(=O)C(Cl)C#N + Cl (hydrogen chloride) | -84.8 |
| CSC(=O)CC#N + OO (hydrogen peroxide) = CS(=O)C(=O)CC#N + O (water) | -171.3 |
| CSC(=O)CC#N + ClCl (chlorine) = N#CCC(=O)SCCl + Cl (hydrogen chloride) | -101.8 |
| CSC(=O)CC#N + O (water) = CSC(=O)CC(N)=O | -94.1 |
| CSC(=O)CC(F)F + C (methane) = CC(F)F + CSC(C)=O | -1.6 |
| CSC(=O)CC(F)F + ClCl (chlorine) = CSC(=O)CC(F)(F)Cl + Cl (hydrogen chloride) | -115.3 |
| CSC(=O)CC(F)F + ClCl (chlorine) = CSC(=O)C(Cl)C(F)F + Cl (hydrogen chloride) | -97.2 |
| CSC(=O)CC(F)F + C (methane) = CCC(F)F + CSC=O | 30.1 |
| CSC(=O)CC(F)F + OO (hydrogen peroxide) = CS(=O)C(=O)CC(F)F + O (water) | -169.3 |